**Heats of reaction, computed (isolated molecules, 298.15 K, machine-learned potential, ±0.7 kcal/mol)**

reaction,reaction enthalpy (kcal/mol)
NCc1nc(F)co1 + nitric acid (O[N+](=O)[O-]) = NCc1nc(F)c([N+](=O)[O-])o1 + water (O),-20.8